Computed geometry (gas phase, Å, at the energy minimum)

20
C8H8N2O2
C 0.0381 -1.1003 -1.0643
N 0.9110 0.7621 0.1857
H -1.9267 -0.7380 0.4348
H -0.4897 2.5775 1.3998
H -0.7464 -2.7725 -2.1905
C -1.6323 0.7975 1.7206
C -0.0722 -0.1038 -0.0573
O -2.7293 0.6015 2.1967
H -1.2508 2.4019 3.0084
H 0.2155 1.4823 2.5566
C -1.0101 -2.0757 -1.3770
H 3.1629 -0.2730 -2.1017
O -2.0918 -2.1612 -0.8286
C 1.2146 -1.1562 -1.8012
H 1.3135 -1.9114 -2.5711
H 2.7896 1.4034 -0.3050
C 2.2374 -0.2574 -1.5482
C 2.0241 0.6761 -0.5439
C -0.7291 1.8900 2.2068
N -1.2281 -0.0429 0.6795
SMILES: CC(=O)Nc1ncccc1C=O

23
C8H9F3O2S
H 0.2946 2.8150 2.7914
S -0.0920 3.2829 0.5133
H 1.0120 -1.3021 -0.7002
H 0.5491 4.5290 2.3512
H -1.1112 3.9077 2.5449
O -0.6965 4.3832 -0.1769
F 2.8455 -2.7066 -1.2658
C -0.7108 0.7151 0.0275
F 2.3464 -4.7021 -0.6213
H -0.1669 -4.0747 -1.2665
C -1.5652 -0.4378 -0.1662
H -2.6252 -0.2884 -0.0035
C 0.2318 -2.0446 -0.7943
H 0.3566 0.6285 -0.1304
H -2.2304 2.1317 0.5497
H -1.8833 -2.4485 -0.6430
C -1.1825 1.9159 0.3867
C 1.9716 -3.7008 -1.4298
C -0.0985 3.6621 2.2374
C 0.5668 -3.2882 -1.1535
O 1.2256 2.8380 0.1657
C -1.1423 -1.6664 -0.5310
F 2.1046 -4.1491 -2.6855
SMILES: CS(=O)(=O)/C=C/C=C\C=C\C(F)(F)F